Vibrations (computed, gas phase, harmonic)

**CN[C@@H]1OC[C@@H](N(C)CS(N)(=O)=O)[C@H]1COc1ccccc1Br, C14H22BrN3O4S**

Frequencies (harmonic, cm-1): 14, 18, 25, 37, 50, 55, 82, 98, 102, 116, 130, 146, 162, 191, 199, 213, 224, 235, 243, 253, 266, 285, 288, 317, 324, 366, 400, 413, 445, 459, 470, 492, 505, 540, 551, 558, 602, 613, 638, 678, 695, 723, 747, 761, 780, 814, 830, 859, 876, 904, 918, 942, 951, 955, 966, 990, 1001, 1009, 1052, 1057, 1066, 1085, 1087, 1093, 1113, 1116, 1136, 1146, 1152, 1161, 1174, 1178, 1181, 1189, 1204, 1242, 1261, 1275, 1281, 1289, 1310, 1312, 1323, 1334, 1344, 1358, 1365, 1383, 1402, 1409, 1419, 1435, 1457, 1457, 1476, 1478, 1479, 1504, 1505, 1512, 1519, 1526, 1528, 1534, 1592, 1622, 1639, 2964, 2987, 2989, 3023, 3026, 3037, 3038, 3079, 3089, 3098, 3098, 3100, 3132, 3142, 3146, 3191, 3203, 3214, 3220, 3522, 3538, 3650
Zero-point energy: 231.3 kcal/mol
Entropy at 298.15 K (vibrations below 60 cm^-1 counted as 60): 687.0 J/(mol K)
Rotational constants (GHz): 0.278, 0.106, 0.084

**CN[C@@H]1OC[C@H](N(C)CS(N)(=O)=O)[C@@H]1COc1ccccc1Br, C14H22BrN3O4S**

Frequencies (harmonic, cm-1): 18, 20, 25, 43, 46, 57, 66, 108, 121, 130, 134, 149, 163, 182, 190, 196, 210, 222, 238, 247, 282, 287, 299, 316, 322, 374, 394, 411, 444, 454, 476, 487, 500, 517, 547, 552, 592, 608, 627, 652, 684, 722, 760, 764, 773, 785, 809, 858, 864, 897, 907, 914, 939, 951, 964, 992, 1009, 1016, 1052, 1058, 1062, 1074, 1082, 1086, 1114, 1124, 1150, 1153, 1154, 1166, 1179, 1180, 1186, 1193, 1224, 1241, 1266, 1277, 1282, 1305, 1316, 1321, 1329, 1331, 1353, 1367, 1380, 1388, 1405, 1406, 1422, 1443, 1458, 1461, 1479, 1479, 1498, 1499, 1507, 1516, 1517, 1523, 1528, 1538, 1588, 1623, 1638, 2952, 3020, 3020, 3027, 3034, 3046, 3056, 3064, 3080, 3082, 3090, 3125, 3133, 3134, 3162, 3193, 3204, 3216, 3224, 3532, 3537, 3653
Zero-point energy: 231.3 kcal/mol
Entropy at 298.15 K (vibrations below 60 cm^-1 counted as 60): 684.4 J/(mol K)
Rotational constants (GHz): 0.213, 0.191, 0.143

**CN[C@@H]1OC[C@H](O)[C@H](C(C)(C)C)CC1(P(C)C)P(C)C, C15H33NO2P2**

Frequencies (harmonic, cm-1): 54, 61, 73, 90, 95, 103, 122, 143, 156, 163, 190, 194, 196, 198, 218, 224, 235, 239, 247, 255, 258, 261, 263, 277, 282, 296, 302, 319, 323, 333, 348, 353, 370, 377, 383, 401, 451, 474, 516, 558, 630, 666, 682, 694, 714, 726, 745, 759, 783, 813, 826, 830, 850, 860, 868, 871, 904, 907, 920, 928, 942, 950, 955, 959, 962, 969, 977, 1009, 1033, 1043, 1049, 1067, 1104, 1125, 1141, 1165, 1172, 1183, 1212, 1228, 1253, 1273, 1277, 1308, 1313, 1320, 1323, 1328, 1337, 1341, 1365, 1377, 1389, 1399, 1402, 1408, 1425, 1427, 1429, 1455, 1458, 1463, 1467, 1470, 1474, 1477, 1479, 1484, 1487, 1488, 1492, 1497, 1499, 1502, 1505, 1512, 1516, 1523, 1527, 1531, 2993, 3001, 3004, 3020, 3023, 3023, 3026, 3028, 3029, 3029, 3030, 3042, 3064, 3086, 3090, 3092, 3096, 3098, 3101, 3103, 3104, 3107, 3110, 3113, 3116, 3121, 3127, 3132, 3135, 3136, 3148, 3457, 3559
Zero-point energy: 295.9 kcal/mol
Entropy at 298.15 K (vibrations below 60 cm^-1 counted as 60): 677.9 J/(mol K)
Rotational constants (GHz): 0.371, 0.251, 0.223